**Geometry (computed, isolated molecules, Å, at the energy minimum)**

CP(C)[C@@]1(F)CO[C@@](N)(CCc2ccccc2)[C@@H]2CCO[C@@H]21, C17H25FNO2P

47
C17H25FNO2P
C 1.420 3.309 -0.460
P 1.639 1.832 -1.530
C 3.465 1.849 -1.679
C 1.428 0.489 -0.248
F 2.363 0.635 0.792
C 0.050 0.583 0.377
O -0.212 -0.483 1.270
C -0.216 -1.790 0.680
N -0.397 -2.746 1.737
C -1.354 -1.956 -0.338
C -2.766 -1.618 0.163
C -3.088 -0.147 0.161
C -3.144 0.589 1.343
C -3.386 1.958 1.318
C -3.578 2.613 0.107
C -3.539 1.887 -1.079
C -3.300 0.518 -1.048
C 1.130 -2.049 0.001
C 2.327 -2.259 0.929
C 3.515 -1.897 0.035
O 2.992 -1.185 -1.099
C 1.625 -0.899 -0.879
H 1.775 4.177 -1.014
H 0.366 3.466 -0.235
H 1.985 3.227 0.469
H 3.802 0.949 -2.187
H 3.945 1.908 -0.703
H 3.743 2.719 -2.274
H -0.019 1.488 0.976
H -0.705 0.643 -0.414
H -1.273 -2.569 2.212
H 0.333 -2.623 2.426
H -1.144 -1.361 -1.230
H -1.326 -3.002 -0.646
H -3.476 -2.128 -0.491
H -2.928 -2.027 1.161
H -2.970 0.090 2.286
H -3.420 2.514 2.246
H -3.764 3.678 0.087
H -3.695 2.385 -2.026
H -3.270 -0.042 -1.976
H 1.022 -2.927 -0.639
H 2.388 -3.283 1.292
H 2.268 -1.579 1.777
H 4.236 -1.264 0.550
H 4.024 -2.780 -0.350
H 1.130 -0.889 -1.852

Rotational constants (GHz): 0.381, 0.230, 0.167

CP(C)[C@@]1(F)CO[C@@](N)(CCc2ccccc2)[C@H]2CCO[C@H]21, C17H25FNO2P

47
C17H25FNO2P
C -2.143 1.959 -0.956
P -0.741 2.321 -2.089
C -1.428 1.673 -3.663
C 0.474 0.955 -1.669
F 1.627 1.274 -2.417
C 0.852 1.011 -0.207
O 1.841 0.055 0.129
C 1.441 -1.312 -0.050
N 2.582 -2.142 0.234
C 0.310 -1.688 0.921
C 0.582 -1.373 2.402
C 0.263 0.044 2.803
C -1.066 0.468 2.862
C -1.383 1.783 3.186
C -0.369 2.694 3.464
C 0.957 2.279 3.422
C 1.268 0.963 3.094
C 1.101 -1.525 -1.537
C 0.299 -2.794 -1.838
C -1.164 -2.315 -1.816
O -1.133 -0.885 -1.707
C 0.162 -0.467 -2.113
H -2.449 0.915 -0.988
H -1.882 2.238 0.064
H -2.975 2.592 -1.268
H -0.640 1.635 -4.413
H -1.877 0.687 -3.543
H -2.187 2.372 -4.013
H -0.044 0.884 0.403
H 1.283 1.985 0.019
H 2.877 -2.012 1.193
H 3.356 -1.845 -0.348
H 0.152 -2.760 0.818
H -0.614 -1.198 0.618
H 1.614 -1.599 2.670
H -0.038 -2.046 2.998
H -1.860 -0.236 2.645
H -2.418 2.094 3.224
H -0.612 3.717 3.716
H 1.751 2.980 3.639
H 2.302 0.652 3.039
H 2.048 -1.510 -2.076
H 0.559 -3.162 -2.829
H 0.500 -3.590 -1.126
H -1.691 -2.593 -2.730
H -1.724 -2.692 -0.962
H 0.236 -0.489 -3.208

Rotational constants (GHz): 0.352, 0.247, 0.189

CP(C)[C@@]1(N)C[C@H](CCO)O[C@@]2(C(=O)C3CCCC3)OCCC[C@@H]21, C18H32NO4P

56
C18H32NO4P
C -0.254 -4.623 0.838
P -1.428 -3.236 1.128
C -2.853 -3.901 0.184
C -0.806 -1.894 -0.037
N -0.840 -2.336 -1.425
C -1.800 -0.731 0.114
C -1.511 0.103 1.346
C -2.553 1.179 1.582
C -2.229 2.109 2.744
O -1.209 3.043 2.444
O -0.242 0.777 1.210
C 0.769 0.105 0.506
C 0.815 0.814 -0.869
O 0.643 0.224 -1.916
C 1.009 2.310 -0.819
C 2.090 2.788 -1.805
C 1.593 4.157 -2.262
C 0.100 3.914 -2.457
C -0.296 3.048 -1.252
O 1.948 0.438 1.207
C 3.121 -0.097 0.597
C 3.072 -1.611 0.549
C 1.801 -2.066 -0.160
C 0.583 -1.417 0.500
H 0.704 -4.428 1.316
H -0.097 -4.849 -0.219
H -0.682 -5.507 1.310
H -2.590 -4.131 -0.846
H -3.194 -4.804 0.692
H -3.678 -3.191 0.185
H -0.452 -1.602 -2.009
H -0.251 -3.148 -1.556
H -1.743 -0.091 -0.770
H -2.824 -1.106 0.161
H -1.454 -0.545 2.227
H -3.501 0.676 1.785
H -2.677 1.774 0.674
H -3.110 2.697 2.996
H -1.965 1.514 3.626
H -0.461 2.529 2.125
H 1.273 2.597 0.196
H 3.079 2.812 -1.348
H 2.119 2.109 -2.659
H 2.094 4.512 -3.161
H 1.752 4.896 -1.473
H -0.053 3.354 -3.381
H -0.485 4.830 -2.519
H -0.650 3.659 -0.423
H -1.092 2.348 -1.503
H 3.949 0.267 1.200
H 3.235 0.308 -0.417
H 3.088 -1.997 1.571
H 3.959 -1.986 0.036
H 1.718 -3.151 -0.123
H 1.842 -1.782 -1.212
H 0.623 -1.659 1.570

Rotational constants (GHz): 0.318, 0.175, 0.147

CP(C)[C@@]1(N)C[C@@H](F)CCC[C@@H]1C(F)F, C10H19F3NP

34
C10H19F3NP
C 2.270 0.531 -2.383
P 0.631 -0.256 -2.117
C 1.148 -2.007 -2.320
C 0.464 -0.161 -0.232
N 1.525 -0.791 0.555
C 0.517 1.333 0.113
C 0.112 1.704 1.529
F 0.856 2.834 1.894
C -1.348 2.063 1.665
C -2.285 0.880 1.460
C -2.111 0.107 0.150
C -0.910 -0.848 0.064
C -0.865 -1.783 1.261
F -2.122 -2.216 1.557
F -0.158 -2.909 0.936
H 2.202 1.612 -2.280
H 3.037 0.148 -1.707
H 2.582 0.315 -3.405
H 0.356 -2.686 -2.007
H 2.058 -2.239 -1.765
H 1.336 -2.182 -3.379
H 2.413 -0.347 0.360
H 1.618 -1.777 0.350
H 1.554 1.654 -0.007
H -0.073 1.914 -0.599
H 0.400 0.913 2.224
H -1.509 2.488 2.656
H -1.568 2.846 0.935
H -2.200 0.193 2.305
H -3.308 1.255 1.491
H -2.063 0.798 -0.695
H -3.004 -0.496 -0.002
H -1.131 -1.524 -0.768
H -0.423 -1.369 2.163

Rotational constants (GHz): 0.573, 0.496, 0.333

CP(C)[C@@]1(N)C[C@@H](F)CCC[C@H]1C(F)F, C10H19F3NP

34
C10H19F3NP
C 0.270 -2.161 -2.437
P 1.217 -1.609 -0.963
C 0.378 -2.664 0.293
C 0.506 0.132 -0.709
N 1.051 1.002 -1.761
C -1.017 0.169 -0.873
C -1.681 1.474 -0.459
F -2.811 1.638 -1.273
C -2.170 1.484 0.973
C -1.064 1.488 2.023
C 0.012 0.420 1.832
C 0.945 0.736 0.650
C 2.378 0.411 1.027
F 2.723 1.122 2.138
F 3.244 0.804 0.051
H 0.485 -1.525 -3.295
H 0.614 -3.165 -2.686
H -0.807 -2.193 -2.272
H -0.705 -2.540 0.319
H 0.596 -3.701 0.036
H 0.784 -2.481 1.287
H 2.063 1.017 -1.727
H 0.781 0.665 -2.677
H -1.496 -0.655 -0.342
H -1.237 0.031 -1.932
H -1.025 2.318 -0.674
H -2.803 2.362 1.111
H -2.806 0.605 1.108
H -1.527 1.357 3.001
H -0.575 2.465 2.040
H -0.449 -0.561 1.712
H 0.606 0.376 2.745
H 0.949 1.820 0.498
H 2.572 -0.641 1.234

Rotational constants (GHz): 0.578, 0.476, 0.346

CP(C)[C@@]1(N)C[C@H](F)CCC[C@H]1C(F)F, C10H19F3NP

34
C10H19F3NP
C 0.661 3.072 0.426
P 1.094 1.613 -0.604
C 2.871 1.556 -0.136
C 0.322 0.222 0.429
N 0.953 0.142 1.749
C -1.132 0.687 0.666
C -2.195 -0.356 1.002
F -1.658 -1.334 1.855
C -2.856 -1.025 -0.186
C -1.959 -1.880 -1.071
C -0.659 -1.208 -1.504
C 0.360 -1.122 -0.354
C 1.728 -1.473 -0.897
F 2.670 -1.508 0.094
F 1.705 -2.730 -1.422
H 0.856 2.877 1.480
H -0.377 3.365 0.288
H 1.287 3.898 0.091
H 3.320 2.474 -0.516
H 3.396 0.718 -0.586
H 3.001 1.527 0.946
H 0.391 -0.457 2.344
H 1.861 -0.297 1.676
H -1.077 1.398 1.489
H -1.506 1.238 -0.201
H -2.974 0.140 1.583
H -3.684 -1.631 0.183
H -3.296 -0.220 -0.780
H -2.532 -2.162 -1.955
H -1.712 -2.809 -0.553
H -0.848 -0.213 -1.913
H -0.233 -1.796 -2.316
H 0.134 -1.910 0.369
H 2.086 -0.797 -1.674

Rotational constants (GHz): 0.626, 0.498, 0.360